# Computed conformers (isolated molecules, atoms numbered as in the SMILES, hydrogens last, from a machine-learned potential, ±0.4 kJ/mol)

## C#CCNC(N)=O

conformer: shape | ΔE (kJ/mol)
1: C2-C3-N4-C5 -178°; C3-N4-C5-N6 -170°; N4-C5-N6-H12 -166° | 0.0
2: C2-C3-N4-C5 91°; C3-N4-C5-N6 -167°; N4-C5-N6-H12 -166° | 0.3
3: C2-C3-N4-C5 71°; C3-N4-C5-N6 -1°; N4-C5-N6-H12 -38° | 3.9
4: C2-C3-N4-C5 -168°; C3-N4-C5-N6 -18°; N4-C5-N6-H12 -166° | 9.8
5: C2-C3-N4-C5 64°; C3-N4-C5-N6 23°; N4-C5-N6-H12 22° | 9.8

13
C#CCNC(N)=O conformer 1, 0.0 kJ/mol
C 0.805 -0.632 3.061
C 0.374 -0.785 1.947
C -0.127 -0.966 0.587
N 0.018 0.269 -0.164
C -0.456 0.282 -1.453
N -0.101 1.406 -2.175
O -1.120 -0.623 -1.917
H 1.177 -0.502 4.047
H -1.181 -1.233 0.606
H 0.401 -1.792 0.106
H 0.837 0.817 0.035
H -0.635 1.500 -3.021
H 0.009 2.261 -1.659

13
C#CCNC(N)=O conformer 2, 0.3 kJ/mol
C 2.563 0.216 1.426
C 1.468 -0.255 1.251
C 0.122 -0.800 1.047
N -0.731 0.066 0.256
C -0.744 -0.109 -1.113
N -1.351 0.927 -1.796
O -0.268 -1.076 -1.669
H 3.536 0.617 1.568
H -0.349 -0.978 2.013
H 0.187 -1.748 0.518
H -0.794 1.019 0.572
H -1.559 0.693 -2.751
H -2.081 1.427 -1.320

13
C#CCNC(N)=O conformer 3, 3.9 kJ/mol
C 0.375 -1.102 -2.276
C 0.539 -1.050 -1.083
C 0.687 -0.960 0.377
N 0.740 0.391 0.881
C -0.314 1.264 0.927
N -1.502 0.764 0.427
O -0.216 2.369 1.424
H 0.251 -1.150 -3.330
H 1.603 -1.465 0.675
H -0.140 -1.494 0.848
H 1.620 0.784 1.157
H -1.445 0.165 -0.381
H -2.200 1.484 0.353

13
C#CCNC(N)=O conformer 4, 9.8 kJ/mol
C -0.628 2.546 -1.813
C -0.145 1.676 -1.135
C 0.412 0.614 -0.303
N -0.606 -0.386 -0.026
C -0.455 -1.375 0.913
N 0.848 -1.609 1.308
O -1.399 -1.983 1.376
H -1.048 3.315 -2.412
H 0.806 1.047 0.619
H 1.250 0.162 -0.840
H -1.563 -0.110 -0.158
H 0.943 -2.469 1.819
H 1.586 -1.428 0.652

## COC/C=N\OC(=O)CC1CC1

1: C1-O2-C3-C4 -179°; O2-C3-C4-N5 179°; C4-N5-O6-C7 -178°; N5-O6-C7-O8 180°; O6-C7-C9-C10 -177° | 0.0
2: C1-O2-C3-C4 180°; O2-C3-C4-N5 -180°; C4-N5-O6-C7 -180°; N5-O6-C7-O8 178°; O6-C7-C9-C10 -76° | 0.8
3: C1-O2-C3-C4 75°; O2-C3-C4-N5 -167°; C4-N5-O6-C7 170°; N5-O6-C7-O8 -6°; O6-C7-C9-C10 159° | 6.3
4: C1-O2-C3-C4 -76°; O2-C3-C4-N5 169°; C4-N5-O6-C7 -165°; N5-O6-C7-O8 9°; O6-C7-C9-C10 -151° | 6.6
5: C1-O2-C3-C4 -73°; O2-C3-C4-N5 117°; C4-N5-O6-C7 -178°; N5-O6-C7-O8 -2°; O6-C7-C9-C10 168° | 9.8

## NS(=O)(=O)[C@@](O)(c1ccccc1)c1cncc(OC(F)(F)F)n1

1: H24-N1-S2-O3 -179°; N1-S2-C5-O6 -165°; S2-C5-O6-H26 41°; S2-C5-C7-C8 81°; S2-C5-C13-C14 127°; hydrogen bond O6-H···O4 2.16 Å | 0.0
2: H24-N1-S2-O3 48°; N1-S2-C5-O6 -61°; S2-C5-O6-H26 -88°; S2-C5-C7-C8 45°; S2-C5-C13-C14 -80°; hydrogen bond O6-H···N23 1.98 Å | 1.9
3: H24-N1-S2-O3 -5°; N1-S2-C5-O6 -64°; S2-C5-O6-H26 -86°; S2-C5-C7-C8 -137°; S2-C5-C13-C14 -82°; hydrogen bond O6-H···N23 2.00 Å | 2.7
4: H24-N1-S2-O3 145°; N1-S2-C5-O6 52°; S2-C5-O6-H26 -96°; S2-C5-C7-C8 39°; S2-C5-C13-C14 -78°; hydrogen bond O6-H···N23 1.97 Å | 4.1
5: H24-N1-S2-O3 -117°; N1-S2-C5-O6 52°; S2-C5-O6-H26 -99°; S2-C5-C7-C8 -142°; S2-C5-C13-C14 -76°; hydrogen bond O6-H···N23 1.94 Å | 10.6